# Conformers (calculated, isolated molecules, atoms numbered as in the SMILES, hydrogens last, ±0.1 kcal/mol)

## O=C1N[C@H](c2ccc(F)cc2)[C@@H]1CCO

conformer: shape, relative energy (kcal/mol)
1: N3-C4-C5-C6 158°; C4-C12-C13-C14 -169°; C12-C13-C14-O15 74°; C13-C14-O15-H27 -61°; hydrogen bond O15-H···O1 1.94 Å, 0.00
2: N3-C4-C5-C6 -20°; C4-C12-C13-C14 -145°; C12-C13-C14-O15 -45°; C13-C14-O15-H27 84°; hydrogen bond O15-H···O1 2.10 Å, 1.40
3: N3-C4-C5-C6 -19°; C4-C12-C13-C14 -174°; C12-C13-C14-O15 -65°; C13-C14-O15-H27 167°, 2.34

## CC(=O)O[C@H](CN(C)C)C(F)(F)F

1: C1-C2-O4-C5 172°; C2-O4-C5-C6 -104°; O4-C5-C6-N7 62°; C5-C6-N7-C8 -162°; O4-C5-C10-F11 -58°, 0.00
2: C1-C2-O4-C5 -178°; C2-O4-C5-C6 -135°; O4-C5-C6-N7 94°; C5-C6-N7-C8 -63°; O4-C5-C10-F11 -174°, 1.69
3: C1-C2-O4-C5 -178°; C2-O4-C5-C6 -130°; O4-C5-C6-N7 82°; C5-C6-N7-C8 65°; O4-C5-C10-F11 67°, 1.83
4: C1-C2-O4-C5 -177°; C2-O4-C5-C6 -135°; O4-C5-C6-N7 -176°; C5-C6-N7-C8 168°; O4-C5-C10-F11 -165°, 2.33
5: C1-C2-O4-C5 -179°; C2-O4-C5-C6 -88°; O4-C5-C6-N7 -74°; C5-C6-N7-C8 -166°; O4-C5-C10-F11 174°, 2.71

## C#C[C@H](CBr)CC=O

1: C2-C3-C4-Br5 -66°; C2-C3-C6-C7 -169°; C3-C6-C7-O8 5°, 0.00
2: C2-C3-C4-Br5 173°; C2-C3-C6-C7 -72°; C3-C6-C7-O8 -10°, 0.59
3: C2-C3-C4-Br5 64°; C2-C3-C6-C7 -166°; C3-C6-C7-O8 3°, 1.17
4: C2-C3-C4-Br5 172°; C2-C3-C6-C7 -62°; C3-C6-C7-O8 137°, 1.40
5: C2-C3-C4-Br5 -67°; C2-C3-C6-C7 -73°; C3-C6-C7-O8 -11°, 1.46

## CCn1cc(NC(=O)[C@H](OC(F)(F)F)B(O)O)nn1

1: C1-C2-N3-C4 81°; C4-C5-N6-C7 0°; C5-N6-C7-O8 1°; N6-C7-C9-O10 4°; C7-C9-O10-C11 104°; hydrogen bond O16-H···O8 2.00 Å, 0.00
2: C1-C2-N3-C4 -70°; C4-C5-N6-C7 1°; C5-N6-C7-O8 1°; N6-C7-C9-O10 5°; C7-C9-O10-C11 102°; hydrogen bond O16-H···O8 2.02 Å, 0.02
3: C1-C2-N3-C4 -80°; C4-C5-N6-C7 2°; C5-N6-C7-O8 -1°; N6-C7-C9-O10 -7°; C7-C9-O10-C11 165°, 6.84
4: C1-C2-N3-C4 -75°; C4-C5-N6-C7 -3°; C5-N6-C7-O8 1°; N6-C7-C9-O10 -179°; C7-C9-O10-C11 96°; hydrogen bond N6-H···O16 2.23 Å, 9.49

## N#CCC(=O)OC(=O)CCCl

1: C2-C3-C4-O5 -147°; C3-C4-O6-C7 46°; C4-O6-C7-O8 17°; O6-C7-C9-C10 -159°; C7-C9-C10-Cl11 71°, 0.00
2: C2-C3-C4-O5 142°; C3-C4-O6-C7 -49°; C4-O6-C7-O8 -11°; O6-C7-C9-C10 -168°; C7-C9-C10-Cl11 71°, 1.11
3: C2-C3-C4-O5 -17°; C3-C4-O6-C7 40°; C4-O6-C7-O8 16°; O6-C7-C9-C10 49°; C7-C9-C10-Cl11 56°, 1.33
4: C2-C3-C4-O5 148°; C3-C4-O6-C7 -49°; C4-O6-C7-O8 -15°; O6-C7-C9-C10 49°; C7-C9-C10-Cl11 179°, 1.55
5: C2-C3-C4-O5 -140°; C3-C4-O6-C7 -158°; C4-O6-C7-O8 24°; O6-C7-C9-C10 -174°; C7-C9-C10-Cl11 180°, 1.73

## Cc1n[nH]nc1[C@H](C)C1CCSCC1

1: N5-C6-C7-C8 65°; C6-C7-C9-C10 177°; C7 on C9 equatorial, 0.00
2: N5-C6-C7-C8 46°; C6-C7-C9-C10 65°; C7 on C9 equatorial, 0.04
3: N5-C6-C7-C8 27°; C6-C7-C9-C10 -163°; C7 on C9 equatorial, 0.16
4: N5-C6-C7-C8 -142°; C6-C7-C9-C10 -65°; C7 on C9 equatorial, 0.95
5: N5-C6-C7-C8 -150°; C6-C7-C9-C10 66°; C7 on C9 equatorial, 1.08